## Computed geometry and vibrations (isolated molecules, Å, at the energy minimum)

### CN(C)c1cc(CO)ccc1CN, C10H16N2O

29
CN(C)c1cc(CO)ccc1CN C10H16N2O
C -0.0444 2.1947 -1.4501
H -0.6345 1.1413 3.7181
H 2.0535 -1.8079 -2.0705
C 0.3673 -1.3979 2.0422
H 1.1251 -0.6368 -2.7051
H -0.1270 2.5899 -2.4616
N 1.1822 -1.6373 -2.5565
H 0.9898 2.2793 -1.1243
C -0.1681 0.0740 -0.2707
H -0.6714 2.8159 -0.7966
H 0.1305 -3.1006 -1.5167
H 0.4244 -3.1024 0.7391
C -0.0604 0.7031 0.9643
H -2.1653 -0.3481 -1.8583
C 0.3205 0.6930 3.4462
C 0.2708 -2.0323 0.8043
C -1.8440 0.6890 -1.8734
H -0.1792 1.7747 1.0440
H -2.5014 1.2610 -1.2047
H 0.5807 -1.9746 2.9330
C 0.0648 -2.0275 -1.6969
N -0.4453 0.7983 -1.4688
O 1.2403 1.7762 3.4102
C 0.2104 -0.0232 2.1277
H -1.9571 1.0755 -2.8856
C 0.0199 -1.3211 -0.3616
H 2.0821 1.4315 3.1049
H 0.5871 -0.0223 4.2290
H -0.8514 -1.8655 -2.2622

Harmonic vibrations (cm^-1): 32, 68, 73, 107, 125, 148, 207, 225, 265, 282, 306, 314, 325, 346, 379, 387, 451, 479, 511, 548, 565, 658, 720, 756, 788, 835, 889, 900, 916, 936, 966, 982, 1013, 1062, 1073, 1108, 1121, 1122, 1157, 1172, 1187, 1205, 1219, 1229, 1242, 1306, 1328, 1339, 1371, 1375, 1401, 1423, 1443, 1453, 1474, 1488, 1497, 1503, 1514, 1516, 1531, 1538, 1625, 1655, 1663, 2968, 2970, 3025, 3059, 3079, 3084, 3092, 3103, 3132, 3149, 3165, 3182, 3198, 3487, 3572, 3833
Zero-point energy: 664 kJ/mol
Entropy at 298.15 K (vibrations below 60 cm^-1 counted as 60): 482.5 J/(mol K)
Rotational constants (GHz): 1.137, 0.562, 0.433

### O=C1O[C@H](F)C[C@H]1Br, C4H4BrFO2

12
O=C1O[C@H](F)C[C@H]1Br C4H4BrFO2
O 0.4517 1.0163 1.0831
H 0.9070 -1.4779 -0.0583
O -1.6001 0.6925 1.9392
H 2.2012 0.5877 0.1604
H -1.5119 0.1654 -0.9055
F 0.9859 1.6498 -1.0083
H 0.6282 -0.7476 -1.6537
C 0.4913 -0.6209 -0.5851
C 1.1453 0.6508 -0.0792
C -0.9471 -0.3929 -0.1633
Br -1.9414 -1.9968 0.1886
C -0.8101 0.4735 1.0823

Harmonic vibrations (cm^-1): 76, 119, 172, 236, 402, 469, 481, 544, 699, 758, 801, 890, 908, 979, 1043, 1090, 1128, 1147, 1211, 1227, 1307, 1336, 1388, 1401, 1489, 1889, 3090, 3120, 3153, 3166
Zero-point energy: 214 kJ/mol
Entropy at 298.15 K (vibrations below 60 cm^-1 counted as 60): 364.1 J/(mol K)
Rotational constants (GHz): 2.879, 0.849, 0.702

### C[C@](Cl)(CBr)[C@H]1[C@H](S(N)(=O)=O)[C@@]2([C@H](N)O)CC[C@@]12C(N)=O, C11H19BrClN3O4S

40
C[C@](Cl)(CBr)[C@H]1[C@H](S(N)(=O)=O)[C@@]2([C@H](N)O)CC[C@@]12C(N)=O C11H19BrClN3O4S
H -2.0645 0.3929 -2.7246
N -2.9834 2.0341 -0.3689
C -0.1579 -0.6453 -2.3245
N -1.7162 -2.3434 0.6588
O -0.3775 3.4871 0.4669
C -0.4199 -0.8971 -0.8152
H -1.9514 0.8875 1.7831
H 0.8769 -0.4357 -2.5746
H 1.5615 -2.9025 0.5895
H -3.9008 2.1582 0.0344
H 1.6587 -2.5700 -1.1403
H -3.1666 0.0083 -0.5951
Cl 3.0196 -0.0140 -1.1691
H 1.8769 2.5755 2.4540
C 0.2091 1.0597 -0.1471
C -2.4911 0.7158 -0.1098
H -2.3671 2.7590 -0.0261
H 3.8951 -0.9644 1.2900
H 2.9573 0.5300 1.5276
O -0.9262 -3.1800 -1.2891
N 1.7421 2.5807 1.4517
C -1.0856 0.5950 -2.2931
H 3.1460 -2.7196 -0.1831
C 2.1178 -2.3622 -0.1770
H 0.8217 1.4963 -0.9368
H 2.0957 3.4193 1.0122
C -1.0608 -2.2418 -0.5203
H -2.0187 -1.5086 1.1461
Br 2.1420 -1.2804 3.0101
C -1.1353 0.5142 -0.7624
C 2.0843 -0.8767 0.1329
H 0.2615 -0.6257 1.1889
C 0.6385 -0.3808 0.1919
H -2.1859 -3.2145 0.8324
C 2.9005 -0.5396 1.3769
H -0.7070 1.5278 -2.7059
O -2.5182 0.3027 1.2608
H -0.5073 -1.4706 -2.9368
S 0.1639 2.3198 1.0934
O -0.4275 1.8088 2.2985

Harmonic vibrations (cm^-1): 14, 30, 61, 68, 71, 100, 130, 147, 154, 172, 176, 184, 199, 210, 228, 236, 258, 270, 274, 282, 308, 310, 330, 347, 360, 372, 414, 424, 452, 490, 498, 510, 525, 542, 573, 581, 601, 616, 647, 657, 676, 691, 738, 745, 785, 786, 793, 827, 870, 894, 908, 941, 950, 962, 971, 992, 1021, 1058, 1079, 1085, 1094, 1114, 1118, 1125, 1136, 1155, 1179, 1193, 1202, 1210, 1231, 1234, 1256, 1264, 1274, 1277, 1289, 1309, 1316, 1344, 1375, 1395, 1410, 1422, 1441, 1466, 1476, 1487, 1494, 1504, 1506, 1590, 1650, 1678, 1741, 3046, 3055, 3056, 3070, 3087, 3109, 3119, 3126, 3127, 3149, 3168, 3205, 3461, 3517, 3521, 3612, 3635, 3673, 3693
Zero-point energy: 837 kJ/mol
Entropy at 298.15 K (vibrations below 60 cm^-1 counted as 60): 641.8 J/(mol K)
Rotational constants (GHz): 0.268, 0.205, 0.176

### C[C@](Cl)(CBr)[C@@H]1[C@H](S(N)(=O)=O)[C@]2([C@H](N)O)CC[C@]12C(N)=O, C11H19BrClN3O4S

40
C[C@](Cl)(CBr)[C@@H]1[C@H](S(N)(=O)=O)[C@]2([C@H](N)O)CC[C@]12C(N)=O C11H19BrClN3O4S
H 0.5356 0.8038 -3.2893
H -0.7698 1.8948 1.1278
C 1.5549 0.9530 -1.4092
C 1.4081 -1.8383 0.9873
H 0.9556 -1.0671 -1.3291
O -1.9556 2.3121 -0.7604
H -2.7390 -0.8578 1.5292
H 3.1696 -0.9457 1.4980
H 0.2802 2.6722 -1.5720
O 0.8292 -2.8957 0.7479
C 1.2062 2.3907 -1.0757
H -1.0705 -2.8673 0.5353
C -0.8754 -0.1408 -0.6839
H -2.0364 -2.1720 3.2651
H -1.0652 0.9712 2.6150
H -1.2456 -1.0700 -1.1192
H 1.9413 -0.2872 -3.1349
N -3.4017 0.3680 -1.0736
C -1.7570 -1.3271 1.4522
H 1.0847 2.5440 -0.0096
H -0.5068 -2.2620 2.7382
C 0.7600 -0.5037 0.7429
H 1.9972 3.0418 -1.4376
C 0.9571 0.6279 1.7657
Br 2.6343 1.9353 -3.9403
C 0.6923 -0.1584 -0.7850
Cl 3.2443 0.6287 -0.8117
C -0.5449 0.9778 1.6621
H -3.7342 -0.2641 -1.7880
N -1.3125 -1.6498 2.7903
N 2.6531 -1.8067 1.5020
H 1.1897 0.2026 2.7410
H -4.0736 1.0827 -0.8328
H 1.6888 1.3968 1.5339
O -1.9434 -2.4499 0.6113
H 3.1575 -2.6740 1.5588
C -0.8079 -0.3099 0.8366
S -1.9536 1.0506 -1.4330
C 1.5504 0.7006 -2.9136
O -1.6970 0.9931 -2.8414

Harmonic vibrations (cm^-1): 31, 49, 50, 64, 80, 94, 111, 114, 142, 146, 162, 173, 180, 195, 203, 242, 251, 274, 280, 285, 298, 315, 319, 335, 353, 364, 408, 412, 425, 456, 477, 507, 529, 562, 567, 590, 595, 628, 631, 658, 671, 693, 717, 725, 770, 773, 797, 849, 888, 894, 896, 918, 938, 968, 973, 991, 1050, 1063, 1075, 1089, 1093, 1112, 1119, 1130, 1158, 1174, 1183, 1192, 1210, 1212, 1225, 1236, 1253, 1271, 1289, 1298, 1309, 1320, 1332, 1354, 1387, 1395, 1421, 1428, 1435, 1472, 1479, 1480, 1498, 1505, 1516, 1590, 1631, 1673, 1719, 3053, 3072, 3074, 3078, 3081, 3096, 3105, 3135, 3154, 3170, 3170, 3183, 3502, 3531, 3584, 3586, 3647, 3648, 3719
Zero-point energy: 837 kJ/mol
Entropy at 298.15 K (vibrations below 60 cm^-1 counted as 60): 653.6 J/(mol K)
Rotational constants (GHz): 0.321, 0.169, 0.129